# Bond lengths and angles (computed, isolated molecules, atoms numbered as in the SMILES, hydrogens last)

## C=C[C@@H]1CC[C@H]([Si](C)(C)C)CC1

bond	length (Å)
C1=C2	1.333
C2-C3	1.501
C3-C4	1.535
C4-C5	1.527
C5-C6	1.535
C6-Si7	1.882
Si7-C8	1.871
Si7-C9	1.872
Si7-C10	1.871
C6-C11	1.535
C11-C12	1.527
C12-C3	1.535
C1-H13	1.083
C1-H14	1.080
C2-H15	1.085
C3-H16	1.093
C4-H17	1.094
C4-H18	1.092
C5-H19	1.095
C5-H20	1.092
C6-H21	1.100
C8-H22	1.091
C8-H23	1.091
C8-H24	1.091
C9-H25	1.091
C9-H26	1.091
C9-H27	1.091
C10-H28	1.091
C10-H29	1.091
C10-H30	1.091
C11-H31	1.092
C11-H32	1.095
C12-H33	1.092
C12-H34	1.094

angle	value (degrees)
C1-C2-C3	123.9
C2-C3-C4	111.8
C2-C3-C12	111.8
C4-C3-C12	109.6
C3-C4-C5	112.6
C4-C5-C6	111.8
C5-C6-Si7	112.6
C5-C6-C11	109.9
Si7-C6-C11	112.7
C6-Si7-C8	109.4
C6-Si7-C9	110.0
C6-Si7-C10	109.5
C8-Si7-C9	109.4
C8-Si7-C10	109.3

## C=C[C@@H]1CC[C@@H]([Si](C)(C)C)CC1

bond	length (Å)
C1=C2	1.332
C2-C3	1.496
C3-C4	1.530
C4-C5	1.526
C5-C6	1.534
C6-Si7	1.883
Si7-C8	1.871
Si7-C9	1.871
Si7-C10	1.872
C6-C11	1.534
C11-C12	1.526
C12-C3	1.531
C1-H13	1.080
C1-H14	1.083
C2-H15	1.087
C3-H16	1.096
C4-H17	1.095
C4-H18	1.092
C5-H19	1.096
C5-H20	1.092
C6-H21	1.100
C8-H22	1.091
C8-H23	1.091
C8-H24	1.091
C9-H25	1.091
C9-H26	1.091
C9-H27	1.091
C10-H28	1.091
C10-H29	1.091
C10-H30	1.091
C11-H31	1.092
C11-H32	1.096
C12-H33	1.095
C12-H34	1.092

angle	value (degrees)
C1-C2-C3	125.0
C2-C3-C4	111.0
C2-C3-C12	111.0
C4-C3-C12	109.8
C3-C4-C5	111.8
C4-C5-C6	112.0
C5-C6-Si7	112.5
C5-C6-C11	109.8
Si7-C6-C11	112.7
C6-Si7-C8	109.6
C6-Si7-C9	109.5
C6-Si7-C10	109.9
C8-Si7-C9	109.2
C8-Si7-C10	109.3

## C=C[C@@H]1CC[C@@H](c2ccc(OC)cc2)CC1

bond	length (Å)
C1=C2	1.332
C2-C3	1.496
C3-C4	1.531
C4-C5	1.524
C5-C6	1.531
C6-C7	1.507
C7:C8	1.388
C8:C9	1.397
C9:C10	1.389
C10-O11	1.361
O11-C12	1.413
C10:C13	1.397
C13:C14	1.383
C6-C15	1.531
C15-C16	1.524
C16-C3	1.531
C14:C7	1.401
C1-H17	1.083
C1-H18	1.080
C2-H19	1.087
C3-H20	1.096
C4-H21	1.095
C4-H22	1.091
C5-H23	1.091
C5-H24	1.094
C6-H25	1.096
C8-H26	1.083
C9-H27	1.079
C12-H28	1.092
C12-H29	1.092
C12-H30	1.085
C13-H31	1.081
C14-H32	1.082
C15-H33	1.094
C15-H34	1.092
C16-H35	1.091
C16-H36	1.095

angle	value (degrees)
C1-C2-C3	125.1
C2-C3-C4	110.9
C2-C3-C16	110.9
C4-C3-C16	109.9
C3-C4-C5	111.9
C4-C5-C6	111.6
C5-C6-C7	112.2
C5-C6-C15	109.9
C7-C6-C15	112.1
C6-C7-C8	121.2
C6-C7-C14	121.2
C8-C7-C14	117.5
C7-C8-C9	122.0
C8-C9-C10	119.4

## C=CC[C@@H]1CC[C@@H](C(F)F)CC1

bond	length (Å)
C1=C2	1.332
C2-C3	1.496
C3-C4	1.530
C4-C5	1.526
C5-C6	1.524
C6-C7	1.527
C7-C8	1.507
C8-F9	1.362
C8-F10	1.363
C7-C11	1.526
C11-C12	1.525
C12-C4	1.526
C1-H13	1.080
C1-H14	1.082
C2-H15	1.086
C3-H16	1.094
C3-H17	1.094
C4-H18	1.097
C5-H19	1.092
C5-H20	1.095
C6-H21	1.093
C6-H22	1.093
C7-H23	1.096
C8-H24	1.090
C11-H25	1.093
C11-H26	1.090
C12-H27	1.090
C12-H28	1.096

angle	value (degrees)
C1-C2-C3	124.8
C2-C3-C4	113.3
C3-C4-C5	110.7
C3-C4-C12	111.9
C5-C4-C12	110.0
C4-C5-C6	111.9
C5-C6-C7	110.9
C6-C7-C8	110.5
C6-C7-C11	110.9
C8-C7-C11	112.2
C7-C8-F9	110.7
C7-C8-F10	110.9
F9-C8-F10	106.6
C7-C11-C12	110.7

## C=CC[C@@H]1CC[C@H](C2CC2)CC1

bond	length (Å)
C1=C2	1.332
C2-C3	1.496
C3-C4	1.530
C4-C5	1.527
C5-C6	1.526
C6-C7	1.531
C7-C8	1.511
C8-C9	1.501
C9-C10	1.507
C7-C11	1.531
C11-C12	1.526
C12-C4	1.526
C10-C8	1.501
C1-H13	1.080
C1-H14	1.082
C2-H15	1.086
C3-H16	1.094
C3-H17	1.094
C4-H18	1.098
C5-H19	1.092
C5-H20	1.095
C6-H21	1.092
C6-H22	1.094
C7-H23	1.095
C8-H24	1.082
C9-H25	1.081
C9-H26	1.079
C10-H27	1.079
C10-H28	1.081
C11-H29	1.094
C11-H30	1.092
C12-H31	1.091
C12-H32	1.095

angle	value (degrees)
C1-C2-C3	124.8
C2-C3-C4	113.5
C3-C4-C5	110.6
C3-C4-C12	111.9
C5-C4-C12	110.1
C4-C5-C6	111.9
C5-C6-C7	112.2
C6-C7-C8	112.0
C6-C7-C11	110.0
C8-C7-C11	111.9
C7-C8-C9	118.7
C7-C8-C10	118.7
C9-C8-C10	60.3
C8-C9-C10	59.9

## C=CC[C@@H]1CC[C@H](C=C)CC1

bond	length (Å)
C1=C2	1.332
C2-C3	1.495
C3-C4	1.535
C4-C5	1.530
C5-C6	1.526
C6-C7	1.533
C7-C8	1.500
C8=C9	1.333
C7-C10	1.524
C10-C11	1.526
C11-C4	1.530
C1-H12	1.083
C1-H13	1.081
C2-H14	1.086
C3-H15	1.094
C3-H16	1.091
C4-H17	1.095
C5-H18	1.094
C5-H19	1.092
C6-H20	1.092
C6-H21	1.093
C7-H22	1.098
C8-H23	1.086
C9-H24	1.080
C9-H25	1.081
C10-H26	1.094
C10-H27	1.092
C11-H28	1.094
C11-H29	1.091

angle	value (degrees)
C1-C2-C3	124.8
C2-C3-C4	112.7
C3-C4-C5	111.5
C3-C4-C11	112.5
C5-C4-C11	109.7
C4-C5-C6	112.4
C5-C6-C7	111.5
C6-C7-C8	110.1
C6-C7-C10	110.2
C8-C7-C10	114.3
C7-C8-C9	126.5
C7-C10-C11	111.2
C10-C11-C4	112.5